## Deprotonation enthalpies, computed (gas phase, 298.15 K, ±0.02 eV)

### COC(=O)C1CSCS1

ion formed         atom  deprotonation enthalpy (eV)
COC(=O)[C-]1CSCS1  C     15.308

### CS(=O)C1CSCS1

ion formed          atom  deprotonation enthalpy (eV)
CS(=O)[C-]1CSCS1    C     15.475
[CH2-]S(=O)C1CSCS1  C     15.940

### NC(=O)C1CSCS1

ion formed         atom  deprotonation enthalpy (eV)
[NH-]C(=O)C1CSCS1  N     15.285
NC(=O)[C-]1CSCS1   C     15.411

### O=CC1CSCS1

ion formed     atom  deprotonation enthalpy (eV)
O=C[C-]1CSCS1  C     14.993

### SC1CSCS1

ion formed   atom  deprotonation enthalpy (eV)
[S-]C1CSCS1  S     14.710